Molecules relaxed and distorted, computed positions (Å). Atoms in the order of the SMILES, hydrogens last

CC(=O)OC(=N)C[SiH3]

10.19 eV higher:
atom x y z
C1 1.03 -1.29 2.38
C2 1.13 -1.08 0.94
O3 2.33 -1.44 0.42
O4 0.53 0.10 0.53
C5 0.55 0.64 -0.62
N6 1.24 0.58 -1.40
C7 -0.71 1.49 -1.12
Si8 -2.12 0.68 -1.29
H9 -0.12 -1.82 2.26
H10 1.68 -2.18 2.61
H11 0.90 -0.62 2.96
H12 2.19 -0.20 -1.20
H13 -0.57 2.34 -1.43
H14 -0.83 1.91 0.06
H15 -2.44 -0.29 -0.24
H16 -1.93 -0.06 -2.61
H17 -3.43 1.67 -1.42

Relaxed:
atom x y z
C1 0.96 -1.45 2.30
C2 1.34 -0.98 0.92
O3 2.26 -1.40 0.28
O4 0.47 -0.02 0.52
C5 0.56 0.63 -0.73
N6 1.44 0.47 -1.62
C7 -0.61 1.54 -0.87
Si8 -2.18 0.62 -1.34
H9 -0.04 -1.88 2.27
H10 1.68 -2.19 2.63
H11 0.94 -0.61 2.98
H12 2.13 -0.22 -1.34
H13 -0.38 2.26 -1.65
H14 -0.78 2.07 0.06
H15 -2.49 -0.41 -0.34
H16 -2.01 -0.01 -2.66
H17 -3.30 1.58 -1.40

COC/C(C)=C\Cc1ccccc1

Relaxed:
atom x y z
C1 0.71 -0.31 3.56
O2 -0.01 -0.71 2.41
C3 -0.98 0.26 2.06
C4 -1.76 -0.26 0.89
C5 -2.67 -1.41 1.21
C6 -1.64 0.22 -0.35
C7 -0.72 1.30 -0.83
C8 0.46 0.73 -1.60
C9 1.29 -0.22 -1.01
C10 2.38 -0.73 -1.70
C11 2.65 -0.30 -2.99
C12 1.83 0.64 -3.59
C13 0.74 1.16 -2.90
H14 1.22 0.64 3.39
H15 1.45 -1.08 3.76
H16 0.05 -0.21 4.42
H17 -1.65 0.43 2.91
H18 -0.49 1.21 1.84
H19 -2.10 -2.23 1.63
H20 -3.42 -1.12 1.94
H21 -3.19 -1.76 0.31
H22 -2.23 -0.26 -1.13
H23 -0.35 1.90 0.00
H24 -1.27 1.98 -1.49
H25 1.07 -0.57 0.00
H26 3.01 -1.47 -1.23
H27 3.50 -0.71 -3.53
H28 2.03 0.98 -4.60
H29 0.10 1.89 -3.37

0.15 eV higher:
atom x y z
C1 0.71 -0.31 3.56
O2 -0.01 -0.71 2.41
C3 -0.98 0.26 2.06
C4 -1.76 -0.26 0.89
C5 -2.67 -1.41 1.21
C6 -1.64 0.22 -0.35
C7 -0.72 1.30 -0.83
C8 0.46 0.73 -1.60
C9 1.29 -0.22 -1.01
C10 2.38 -0.73 -1.70
C11 2.65 -0.30 -2.99
C12 1.83 0.64 -3.59
C13 0.74 1.16 -2.90
H14 1.22 0.64 3.39
H15 1.45 -1.08 3.76
H16 0.05 -0.21 4.42
H17 -1.65 0.43 2.91
H18 -0.49 1.21 1.84
H19 -2.10 -2.23 1.63
H20 -3.42 -1.12 1.94
H21 -3.19 -1.76 0.31
H22 -2.23 -0.26 -1.13
H23 -0.35 1.90 0.00
H24 -1.22 1.93 -1.44
H25 1.07 -0.57 0.00
H26 3.01 -1.47 -1.23
H27 3.50 -0.71 -3.53
H28 2.03 0.98 -4.60
H29 0.10 1.89 -3.37

C#CCCN(C=O)COC

Relaxed:
atom x y z
C1 -1.17 1.13 -2.44
C2 -1.38 0.25 -1.65
C3 -1.57 -0.83 -0.69
C4 -0.26 -1.59 -0.44
N5 0.79 -0.77 0.12
C6 1.74 -0.20 -0.69
O7 2.60 0.56 -0.32
C8 0.78 -0.48 1.54
O9 -0.23 0.42 1.92
C10 0.03 1.74 1.48
H11 -0.99 1.91 -3.14
H12 -2.32 -1.53 -1.06
H13 -1.93 -0.42 0.26
H14 -0.46 -2.42 0.24
H15 0.10 -2.01 -1.38
H16 1.63 -0.53 -1.73
H17 0.58 -1.40 2.08
H18 1.77 -0.10 1.79
H19 -0.75 2.36 1.89
H20 0.02 1.81 0.39
H21 1.01 2.08 1.84

1.78 eV higher:
atom x y z
C1 -1.27 1.10 -2.40
C2 -1.36 0.24 -1.67
C3 -1.58 -0.82 -0.68
C4 -0.28 -1.59 -0.44
N5 0.84 -0.76 0.02
C6 1.71 -0.18 -0.77
O7 2.56 0.59 -0.39
C8 0.75 -0.50 1.41
O9 -0.15 0.44 1.86
C10 0.04 1.70 1.40
H11 -1.00 1.91 -3.17
H12 -2.37 -1.46 -1.07
H13 -1.92 -0.39 0.23
H14 -0.45 -2.47 0.24
H15 0.11 -2.02 -1.35
H16 1.59 -0.47 -1.66
H17 0.59 -1.39 2.03
H18 1.77 -0.13 1.81
H19 -0.72 2.40 1.87
H20 0.08 1.78 0.39
H21 1.02 2.12 1.87

NC(=O)/C=C\C(=O)C[N+](=O)[O-]

0.32 eV higher:
atom x y z
N1 2.04 -0.31 1.91
C2 0.93 -0.56 1.21
O3 0.85 -1.49 0.38
C4 -0.22 0.28 1.41
C5 -1.32 0.31 0.64
C6 -1.48 -0.60 -0.57
O7 -2.36 -1.43 -0.62
C8 -0.59 -0.37 -1.79
N9 0.02 1.00 -1.77
O10 1.20 1.04 -1.62
O11 -0.76 1.92 -1.85
H12 2.89 -0.87 1.70
H13 2.13 0.59 2.44
H14 -0.20 0.97 2.31
H15 -2.13 0.94 0.84
H16 0.21 -1.08 -1.83
H17 -1.27 -0.39 -2.68

Relaxed:
atom x y z
N1 2.04 -0.29 1.91
C2 0.93 -0.57 1.18
O3 0.87 -1.50 0.40
C4 -0.23 0.32 1.42
C5 -1.30 0.29 0.63
C6 -1.47 -0.59 -0.57
O7 -2.34 -1.42 -0.61
C8 -0.60 -0.37 -1.81
N9 0.02 0.98 -1.77
O10 1.23 1.06 -1.63
O11 -0.75 1.93 -1.86
H12 2.87 -0.81 1.70
H13 2.12 0.57 2.41
H14 -0.21 0.99 2.27
H15 -2.16 0.92 0.84
H16 0.19 -1.11 -1.84
H17 -1.24 -0.41 -2.68